**Computed enthalpies of isomers (gas phase, 298.15 K)**

**C9H9N5O3S2 (±3 kJ/mol)**

isomer: enthalpy above the lowest of these (kJ/mol)
- C[C@H](COC(=O)c1nnns1)NC(=O)c1nccs1: 0
- CSc1nnc(S(N)(=O)=O)c2cncc(C(N)=O)c12: 11
- CCS[C@H](C(=O)Nc1csc(C=O)n1)c1nnno1: 117
- NS(=O)(=O)c1csnc1C#Cc1n[nH]c(CCO)n1: 132
- C[C@H](OC(=O)[C@]1(Cc2nnon2)CS1)c1cnsn1: 201

**C9H9F3O2 (±3 kJ/mol)**

- Cc1cccc([C@H](O)OC(F)(F)F)c1: 0
- OCCc1ccc(OC(F)(F)F)cc1: 33
- CCOc1cccc(OC(F)(F)F)c1: 54
- COc1cc(OC(F)(F)F)ccc1C: 55
- OCc1cccc(CO)c1C(F)(F)F: 68
- COCc1ccc(OC(F)(F)F)cc1: 83

**C8H17NO (±1.9 kJ/mol)**

- C[C@H](CC(C)(C)C)C(N)=O: 0
- CC(C)(C)CCCC(N)=O: 2
- C[C@H](CC(N)=O)C(C)(C)C: 5
- CC(C)CC[C@H](C)C(N)=O: 6
- CC(C)[C@H](C)CCC(N)=O: 13
- CC(C)(C)[C@H]1NCCCO1: 98
- CC(C)[C@H]1CO[C@H](CN)C1: 110
- CC(C)[C@H]1CN(C)CCO1: 139
- CC(C)C[C@H](C=O)N(C)C: 160
- CN(C)CCCCCC=O: 166
- CO[C@H]1CCC[C@@H]1N(C)C: 182
- C[C@H](NO)C1CCCCC1: 209

**C8H15Cl (±0.8 kJ/mol)**

- CC(C)[C@H]1CCC[C@H]1Cl: 0
- CC(C)[C@H]1CCC[C@@H]1Cl: 4

**C5H6FNO (±0.8 kJ/mol)**

- N#C/C=C(\O)CCF: 0
- N#C/C=C(/O)CCF: 2

**C7H7NO2 (±1.9 kJ/mol)**

- Cc1ccnc(C(=O)O)c1: 0
- CC(=O)c1cc(O)ccn1: 63
- C=Cc1cc(O)cc(O)n1: 81
- COc1ccnc(C=O)c1: 136

**C10H19OP (±2 kJ/mol)**

- C=C[C@H](OC/C=C/CC)P(C)C: 0
- C=C[C@@H](C[C@@H](C=C)OC)P(C)C: 0

**C13H12F4 (±1.1 kJ/mol)**

- F[C@H]1C=CCC[C@@H]1c1ccc(C(F)(F)F)cc1: 0
- F[C@H]1C=CCC[C@H]1c1ccc(C(F)(F)F)cc1: 2